Binding of pairs of molecules, calculated (gas phase, best geometry found, against the relaxed molecules far apart, from a machine-learned potential, ±0.4 kJ/mol)

pair	interaction energy (kJ/mol)	closest contact
C=C(C)C#N with Fc1ccccc1	-18	H···F 2.78 Å
O=CC#CCF with Fc1ccccc1	-20	H···F 2.53 Å
CC(=O)NCF with c1ccccc1	-25	H···C 2.65 Å